## Conformers, computed (gas phase, atoms numbered as in the SMILES, hydrogens last, ±0.004 eV)

### CP(C)C[C@H](N)P(C)C

{"conformer": "1", "shape": "C1-P2-C4-C5 -180°; P2-C4-C5-N6 -62°; C4-C5-N6-H19 54°; C4-C5-P7-C8 -63°", "delta_e_ev": 0.000}
{"conformer": "2", "shape": "C1-P2-C4-C5 180°; P2-C4-C5-N6 -68°; C4-C5-N6-H19 175°; C4-C5-P7-C8 42°", "delta_e_ev": 0.018}
{"conformer": "3", "shape": "C1-P2-C4-C5 -179°; P2-C4-C5-N6 -62°; C4-C5-N6-H19 60°; C4-C5-P7-C8 -177°", "delta_e_ev": 0.030}
{"conformer": "4", "shape": "C1-P2-C4-C5 95°; P2-C4-C5-N6 -57°; C4-C5-N6-H19 -49°; C4-C5-P7-C8 -176°", "delta_e_ev": 0.068}
{"conformer": "5", "shape": "C1-P2-C4-C5 97°; P2-C4-C5-N6 62°; C4-C5-N6-H19 65°; C4-C5-P7-C8 -165°", "delta_e_ev": 0.072}

### CP(C)C[C@H](N)[S@](C)=O

{"conformer": "1", "shape": "C1-P2-C4-C5 89°; P2-C4-C5-N6 -65°; C4-C5-N6-H19 -74°; C4-C5-S7-C8 -170°", "delta_e_ev": 0.000}
{"conformer": "2", "shape": "C1-P2-C4-C5 -59°; P2-C4-C5-N6 -44°; C4-C5-N6-H19 -169°; C4-C5-S7-C8 -75°", "delta_e_ev": 0.032}
{"conformer": "3", "shape": "C1-P2-C4-C5 -101°; P2-C4-C5-N6 -176°; C4-C5-N6-H19 -72°; C4-C5-S7-C8 -172°", "delta_e_ev": 0.035}
{"conformer": "4", "shape": "C1-P2-C4-C5 -80°; P2-C4-C5-N6 -64°; C4-C5-N6-H19 -69°; C4-C5-S7-C8 -174°", "delta_e_ev": 0.043}
{"conformer": "5", "shape": "C1-P2-C4-C5 -30°; P2-C4-C5-N6 -66°; C4-C5-N6-H19 -169°; C4-C5-S7-C8 -80°", "delta_e_ev": 0.062}

### CP(C)C[C@H](N)[S@@](C)=O

{"conformer": "1", "shape": "C1-P2-C4-C5 166°; P2-C4-C5-N6 173°; C4-C5-N6-H19 -170°; C4-C5-S7-C8 56°", "delta_e_ev": 0.000}
{"conformer": "2", "shape": "C1-P2-C4-C5 -159°; P2-C4-C5-N6 -52°; C4-C5-N6-H19 -46°; C4-C5-S7-C8 60°", "delta_e_ev": 0.025}
{"conformer": "3", "shape": "C1-P2-C4-C5 71°; P2-C4-C5-N6 -69°; C4-C5-N6-H19 -167°; C4-C5-S7-C8 58°", "delta_e_ev": 0.037}
{"conformer": "4", "shape": "C1-P2-C4-C5 -79°; P2-C4-C5-N6 -68°; C4-C5-N6-H19 74°; C4-C5-S7-C8 -163°", "delta_e_ev": 0.046}
{"conformer": "5", "shape": "C1-P2-C4-C5 88°; P2-C4-C5-N6 -69°; C4-C5-N6-H19 -62°; C4-C5-S7-C8 -166°", "delta_e_ev": 0.056}

### CP(C)C[C@H](N)[SiH3]

{"conformer": "1", "shape": "C1-P2-C4-C5 -80°; P2-C4-C5-N6 -67°; C4-C5-N6-H17 55°", "delta_e_ev": 0.000}
{"conformer": "2", "shape": "C1-P2-C4-C5 -167°; P2-C4-C5-N6 61°; C4-C5-N6-H17 -56°", "delta_e_ev": 0.054}
{"conformer": "3", "shape": "C1-P2-C4-C5 -165°; P2-C4-C5-N6 -56°; C4-C5-N6-H17 -55°", "delta_e_ev": 0.056}
{"conformer": "4", "shape": "C1-P2-C4-C5 76°; P2-C4-C5-N6 -170°; C4-C5-N6-H17 58°", "delta_e_ev": 0.070}
{"conformer": "5", "shape": "C1-P2-C4-C5 -158°; P2-C4-C5-N6 -44°; C4-C5-N6-H17 -55°", "delta_e_ev": 0.078}

### CP(C)C[C@H](N)c1ccc(C#N)cc1

{"conformer": "1", "shape": "C1-P2-C4-C5 -81°; P2-C4-C5-N6 -66°; C4-C5-N6-H24 54°; C4-C5-C7-C8 -95°", "delta_e_ev": 0.000}
{"conformer": "2", "shape": "C1-P2-C4-C5 -93°; P2-C4-C5-N6 180°; C4-C5-N6-H24 57°; C4-C5-C7-C8 -100°", "delta_e_ev": 0.002}
{"conformer": "3", "shape": "C1-P2-C4-C5 99°; P2-C4-C5-N6 -57°; C4-C5-N6-H24 -178°; C4-C5-C7-C8 -97°", "delta_e_ev": 0.047}
{"conformer": "4", "shape": "C1-P2-C4-C5 -93°; P2-C4-C5-N6 -173°; C4-C5-N6-H24 -176°; C4-C5-C7-C8 -103°", "delta_e_ev": 0.050}
{"conformer": "5", "shape": "C1-P2-C4-C5 179°; P2-C4-C5-N6 -175°; C4-C5-N6-H24 58°; C4-C5-C7-C8 -103°", "delta_e_ev": 0.057}

### CS(=O)(=O)[C@H](N)CC(=O)O

{"conformer": "1", "shape": "C1-S2-C5-N6 -60°; S2-C5-N6-H15 174°; S2-C5-C7-C8 -174°; C5-C7-C8-O9 5°; C7-C8-O10-H19 -179°", "delta_e_ev": 0.000}
{"conformer": "2", "shape": "C1-S2-C5-N6 61°; S2-C5-N6-H15 174°; S2-C5-C7-C8 -171°; C5-C7-C8-O9 -4°; C7-C8-O10-H19 179°", "delta_e_ev": 0.027}